Calculated forces (±0.009 eV/Å), one bond to hydrogen stretched or pressed. Atoms in the order of the SMILES, hydrogens last

molecule                  bond     relaxed length (Å)  length (Å)  force on H, away from its neighbour (eV/Å)  energy above the relaxed shape (eV)
C=CC/C(CCc1ccccc1)=N/O    C1–H15   1.09                1.00        3.84                                        0.15
C=CCC[C@@H](Cl)C=C        C3–H13   1.09                1.42        -4.31                                       0.96
C#CC/C=C/C(=O)CC(C)=O     C1–H12   1.06                0.97        4.34                                        0.17
C=C/C=C(\C(=O)Br)C(=O)OC  C11–H18  1.08                0.96        6.47                                        0.37